## Computed bonds broken and formed (isolated molecules, 298.15 K, bond dissociation enthalpies in kJ/mol, from a machine-learned potential, ±2 kJ/mol)

C=C=CCCCO + chloromethane, CCl → C=C=CCC + OCCCl; broken C-C in C=C=CCCCO 323, C-Cl in chloromethane, CCl 350; formed C-C in C=C=CCC 323, C-Cl in OCCCl 360; ΔH 673 - 683 = -10 kJ/mol